Computed reaction energies (isolated molecules, 298.15 K, from a machine-learned potential, ±3 kJ/mol)

reaction: type | reaction enthalpy (kJ/mol) | ΔG (kJ/mol)
O=C(O)N(Br)C(F)(F)F + water, O = FC(F)(F)NBr + O=C(O)O: hydrolysis of the C(=O)-N bond | -30 | -34
O=C(O)N(Br)C(F)(F)F + methanol, CO = COC(=O)N(Br)C(F)(F)F + water, O: esterification with methanol | -23 | -18
COC(=O)CNS(=O)(=O)c1cccc(O)c1 + methane, C = CNS(=O)(=O)c1cccc(O)c1 + methyl acetate, COC(C)=O: exchange of groups with methane | 16 | 0
COC(=O)CNS(=O)(=O)c1cccc(O)c1 + chlorine, ClCl = COC(=O)CNS(=O)(=O)c1cccc(O)c1Cl + hydrogen chloride, Cl: chlorination of the aromatic ring | -111 | -109
CSc1ncc(C=O)cn1 + hydrogen, [H][H] = CSc1ncc(CO)cn1: hydrogenation of the C=O bond | -61 | -27
CSc1ncc(C=O)cn1 + methanol, CO = COC(O)c1cnc(SC)nc1: addition of methanol to the carbonyl group | -39 | 14
CC1C2C=CC=CC12 + chlorine, ClCl = ClCC1C2C=CC=CC21 + hydrogen chloride, Cl: chlorination of a saturated carbon | -120 | -119
CC1C2C=CC=CC12 + bromine, BrBr = CC1C2C=CC(Br)C(Br)C12: addition of bromine to the C=C bond | -93 | -46